**Isomers (calculated, gas phase, 298.15 K, machine-learned potential, ±0.01 eV)**

C17H17N:

isomer: ΔH relative to the lowest isomer listed (eV)
Cc1ccc(/C=C\C=N\c2ccc(C)cc2)cc1: 0.131
Cc1ccc(/C=C\C=N/c2ccc(C)cc2)cc1: 0.232
Cc1ccc(/C=C/C=N\c2ccc(C)cc2)cc1: 0.105
Cc1ccc(/C=C/C=N/c2ccc(C)cc2)cc1: 0.000

C7H17NOSi:

CN(C)/C=C/O[Si](C)(C)C: 0.000
CN(C)/C=C\O[Si](C)(C)C: 0.022